## Bond strengths, computed (isolated molecules, 298.15 K, from a machine-learned potential, ±2 kJ/mol)

### CP(C)C1CC=CCC1

bond: radicals formed | bond dissociation enthalpy (kJ/mol)
- C-P: [CH3] + C[P]C1CC=CCC1 | 312.2
- C-P: C[P]C + [CH]1CC=CCC1 | 298.0
- C-H: [CH2]P(C)C1CC=CCC1 + [H] | 407.1
- C-H: CP(C)[C]1CC=CCC1 + [H] | 394.2
- C-H: CP(C)C1[CH]C=CCC1 + [H] | 350.1
- C-H: CP(C)C1C[C]=CCC1 + [H] | 456.9
- C-H: CP(C)C1CC=[C]CC1 + [H] | 458.0
- C-H: CP(C)C1C[CH]C=CC1 + [H] | 351.9
- C-H: CP(C)C1[CH]CC=CC1 + [H] | 414.3

### CS(=O)C1C=CCCC1

- C-S: [CH3] + O=[S]C1C=CCCC1 | 227.0
- C-S: C[S]=O + [CH]1C=CCCC1 | 165.6
- C-H: [CH2]S(=O)C1C=CCCC1 + [H] | 421.4
- C-H: CS(=O)[C]1C=CCCC1 + [H] | 349.5
- C-H: CS(=O)C1[C]=CCCC1 + [H] | 458.0
- C-H: CS(=O)C1C=[C]CCC1 + [H] | 457.4
- C-H: CS(=O)C1C=C[CH]CC1 + [H] | 347.6
- C-H: CS(=O)C1C=CC[CH]C1 + [H] | 411.5
- C-H: CS(=O)C1[CH]CCC=C1 + [H] | 408.2

### CSC1C=CCCC1

- C-S: [CH3] + [S]C1C=CCCC1 | 306.2
- C-S: C[S] + [CH]1C=CCCC1 | 241.3
- C-H: [CH2]SC1C=CCCC1 + [H] | 390.5
- C-H: CS[C]1C=CCCC1 + [H] | 332.8
- C-H: CSC1[C]=CCCC1 + [H] | 462.4
- C-H: CSC1C=[C]CCC1 + [H] | 457.3
- C-H: CSC1C=C[CH]CC1 + [H] | 350.7
- C-H: CSC1C=CC[CH]C1 + [H] | 412.4
- C-H: CSC1[CH]CCC=C1 + [H] | 409.4

### CSC1CCC=CC1C

- C-S: [CH3] + CC1C=CCCC1[S] | 307.0
- C-S: C[S] + CC1[CH]CCC=C1 | 303.5
- C-C: CSC1[CH]C=CCC1 + [CH3] | 306.3
- C-H: [CH2]SC1CCC=CC1C + [H] | 389.7
- C-H: CS[C]1CCC=CC1C + [H] | 386.3
- C-H: CSC1[CH]CC=CC1C + [H] | 416.5
- C-H: CSC1C[CH]C=CC1C + [H] | 352.9
- C-H: CSC1CC[C]=CC1C + [H] | 458.0
- C-H: CSC1CCC=[C]C1C + [H] | 458.3
- C-H: CSC1CCC=C[C]1C + [H] | 339.3
- C-H: [CH2]C1C=CCCC1SC + [H] | 426.7